**Reaction thermochemistry (calculated, isolated molecules, 298.15 K, from a machine-learned potential, ±4 kJ/mol)**

reaction: reaction enthalpy (kJ/mol), ΔG (kJ/mol), log10 K
C#Cc1ccc(Cl)c(NC(=O)C2CCCC2[N+](=O)[O-])c1CC + hydrogen ([H][H]) -> C=Cc1ccc(Cl)c(NC(=O)C2CCCC2[N+](=O)[O-])c1CC: -160, -123, 21.6
C#Cc1ccc(Cl)c(NC(=O)C2CCCC2[N+](=O)[O-])c1CC + nitric acid (O[N+](=O)[O-]) -> C#Cc1c([N+](=O)[O-])cc(Cl)c(NC(=O)C2CCCC2[N+](=O)[O-])c1CC + water (O): -100, -91, 15.9
C#Cc1ccc(Cl)c(NC(=O)C2CCCC2[N+](=O)[O-])c1CC + water (O) -> C#Cc1ccc(Cl)c(N)c1CC + O=C(O)C1CCCC1[N+](=O)[O-]: 8, -4, 0.7
C#Cc1ccc(Cl)c(NC(=O)C2CCCC2[N+](=O)[O-])c1CC + chlorine (ClCl) -> C#Cc1c(Cl)cc(Cl)c(NC(=O)C2CCCC2[N+](=O)[O-])c1CC + hydrogen chloride (Cl): -115, -112, 19.6
C#Cc1ccc(Cl)c2ccccc12 + methane (C) -> acetylene (C#C) + Cc1ccc(Cl)c2ccccc12: 35, 35, -6.1
C#Cc1ccc(Cl)c2ccccc12 + chlorine (ClCl) -> C#Cc1ccc(Cl)c2ccc(Cl)cc12 + hydrogen chloride (Cl): -122, -120, 21.1
C#Cc1ccc(Cl)c2ccccc12 + nitric acid (O[N+](=O)[O-]) -> C#Cc1c([N+](=O)[O-])cc(Cl)c2ccccc12 + water (O): -102, -96, 16.8
C#Cc1ccc(Cl)c2ccccc12 + nitric acid (O[N+](=O)[O-]) -> C#Cc1cc([N+](=O)[O-])c(Cl)c2ccccc12 + water (O): -92, -88, 15.3
C#Cc1ccc(P(C)CC=O)cc1C + methane (C) -> acetylene (C#C) + Cc1ccc(P(C)CC=O)cc1C: 35, 35, -6.1
C#Cc1ccc(P(C)CC=O)cc1C + hydroxylamine (NO) -> C#Cc1ccc(P(C)CC=NO)cc1C + water (O): -55, -48, 8.4
C#Cc1ccc(P(C)CC=O)cc1C + hydrogen ([H][H]) -> C#Cc1ccc(P(C)CCO)cc1C: -66, -31, 5.4
C#Cc1ccc(P(C)CC=O)cc1C + chlorine (ClCl) -> C#Cc1ccc(P(C)CC=O)c(Cl)c1C + hydrogen chloride (Cl): -122, -118, 20.6